## Isomers (computed, gas phase, 298.15 K, ±0.3 kcal/mol)

### C2H6BClO2

{"isomer": "OB(O)CCCl", "enthalpy_above_the_lowest_of_these_kcal_per_mol": 0.8}
{"isomer": "C[C@H](Cl)B(O)O", "enthalpy_above_the_lowest_of_these_kcal_per_mol": 0.0}

### C10H11NO2

{"isomer": "CC(=O)C[C@H]1O[C@@H]1c1ccncc1", "enthalpy_above_the_lowest_of_these_kcal_per_mol": 0.4}
{"isomer": "CC(=O)C[C@H]1O[C@H]1c1ccncc1", "enthalpy_above_the_lowest_of_these_kcal_per_mol": 0.0}

### C16H28N2O2

{"isomer": "O=C(NC1CCCCCC1)N1CCCO[C@H]2CC[C@H]2C1", "enthalpy_above_the_lowest_of_these_kcal_per_mol": 1.7}
{"isomer": "O=C(NC1CCCCCC1)N1CCCO[C@H]2CC[C@@H]2C1", "enthalpy_above_the_lowest_of_these_kcal_per_mol": 0.0}

### C5H9NO

{"isomer": "COC1=C[C@H]1CN", "enthalpy_above_the_lowest_of_these_kcal_per_mol": 66.6}
{"isomer": "C#CCOCCN", "enthalpy_above_the_lowest_of_these_kcal_per_mol": 50.4}
{"isomer": "NCC=C=CCO", "enthalpy_above_the_lowest_of_these_kcal_per_mol": 39.0}
{"isomer": "C=CN(C)CC=O", "enthalpy_above_the_lowest_of_these_kcal_per_mol": 23.5}
{"isomer": "CC[C@H]1N[C@@H]1C=O", "enthalpy_above_the_lowest_of_these_kcal_per_mol": 21.3}
{"isomer": "NCC/C=C/C=O", "enthalpy_above_the_lowest_of_these_kcal_per_mol": 12.9}
{"isomer": "C=NC(=O)CCC", "enthalpy_above_the_lowest_of_these_kcal_per_mol": 4.8}
{"isomer": "CCC1=NCCO1", "enthalpy_above_the_lowest_of_these_kcal_per_mol": 0.0}